**Computed tautomeric equilibria (isolated molecules, 298.15 K, ±0.3 to 0.7 kcal/mol)**

tautomer A: tautomer B, ΔH (A to B) (kcal/mol), ΔG (A to B) (kcal/mol), B at equilibrium (%)
- CC(C)C1=C(O)OC(O)C1: CC(C)C1CC(O)OC1=O, -24.6, -23.9, >99
- OC(O)=C(O)S: O=C(O)C(O)S, -21.0, -21.4, >99
- OC(=S)C(O)O: O=C(O)C(O)S, -12.6, -12.9, >99
- O=C(S)C(O)O: O=C(O)C(O)S, -8.1, -8.1, >99
- NCCC(C=CO)c1ccc(F)cc1: NCCC(CC=O)c1ccc(F)cc1, -8.4, -8.9, >99
- CS(=O)(=O)C1=CC(c2ccccc2)C(=O)C=C1: CS(=O)(=O)c1ccc(O)c(-c2ccccc2)c1, -24.3, -23.7, >99
- C=CCC(C=C)N=CCc1ccc(F)cc1: C=CCC(C=C)NC=Cc1ccc(F)cc1, -1.6, -1.0, 84
- ON=C([SiH3])CC1CCC1: O=NC([SiH3])CC1CCC1, 16.1, 16.0, <1
- N#CCC(O)=COC(F)(F)F: N#CCC(=O)COC(F)(F)F, -6.4, -6.4, >99
- N#CC=C(O)COC(F)(F)F: N#CCC(=O)COC(F)(F)F, -1.9, -2.1, 97
- OC(=Cc1ccco1)SCc1ccccc1: O=C(Cc1ccco1)SCc1ccccc1, -11.3, -11.4, >99